Vibrations (computed, gas phase, harmonic):

**C=C(C)CON=O, C4H7NO2**

Harmonic vibrations (cm^-1): 48, 62, 170, 183, 262, 332, 394, 420, 503, 645, 733, 814, 846, 931, 978, 1004, 1057, 1065, 1096, 1282, 1330, 1385, 1418, 1456, 1484, 1495, 1505, 1703, 1712, 3036, 3047, 3100, 3121, 3136, 3147, 3237
Zero-point energy: 2.984 eV
Entropy at 298.15 K (vibrations below 60 cm^-1 counted as 60): 368.9 J/(mol K)
Rotational constants (GHz): 6.578, 1.441, 1.264

**CCON=O, C2H5NO2**

Harmonic vibrations (cm^-1): 61, 180, 227, 374, 415, 597, 786, 836, 941, 1087, 1126, 1201, 1329, 1396, 1424, 1495, 1500, 1513, 1698, 3049, 3073, 3122, 3132, 3146
Zero-point energy: 2.090 eV
Entropy at 298.15 K (vibrations below 60 cm^-1 counted as 60): 318.3 J/(mol K)
Rotational constants (GHz): 17.164, 2.818, 2.671

**CP(C)CON=O, C3H8NO2P**

Harmonic vibrations (cm^-1): 50, 74, 157, 184, 199, 224, 232, 263, 362, 384, 608, 673, 725, 730, 763, 824, 848, 921, 948, 973, 1054, 1280, 1317, 1319, 1338, 1454, 1465, 1474, 1480, 1484, 1701, 3035, 3038, 3053, 3115, 3125, 3129, 3129, 3131
Zero-point energy: 3.116 eV
Entropy at 298.15 K (vibrations below 60 cm^-1 counted as 60): 394.7 J/(mol K)
Rotational constants (GHz): 3.918, 1.235, 1.168

**NCON=O, CH4N2O2**

Harmonic vibrations (cm^-1): 79, 181, 309, 422, 461, 613, 786, 823, 927, 1022, 1172, 1282, 1400, 1407, 1504, 1676, 1696, 3098, 3164, 3535, 3627
Zero-point energy: 1.809 eV
Entropy at 298.15 K (vibrations below 60 cm^-1 counted as 60): 312.1 J/(mol K)
Rotational constants (GHz): 18.149, 2.848, 2.692

**O=CCON=O, C2H3NO3**

Harmonic vibrations (cm^-1): 44, 71, 178, 317, 367, 437, 641, 713, 835, 1068, 1088, 1122, 1276, 1348, 1410, 1461, 1734, 1792, 2952, 3050, 3128
Zero-point energy: 1.552 eV
Entropy at 298.15 K (vibrations below 60 cm^-1 counted as 60): 339.1 J/(mol K)
Rotational constants (GHz): 20.298, 1.529, 1.501